Torsional profiles (computed, isolated molecules, the rest relaxed at each angle, atoms numbered as in the SMILES, hydrogens last, ±0.1 kcal/mol):

**C=C[C@@H](Cl)SC#N**

| C2-C3-S5-C6 angle (degrees) | relative energy (kcal/mol) |
| --- | --- |
| -150 | 3.6 |
| -120 | 5.0 |
| -90 | 2.3 |
| -60 | 0.0 |
| -30 | 1.1 |
| 0 | 2.5 |
| 30 | 1.7 |
| 60 | 0.4 |
| 90 | 1.4 |
| 120 | 1.9 |
| 150 | 0.5 |
| 180 | 0.7 |

**C/N=C(/C)c1cccs1**

| N2-C3-C5-C6 angle (degrees) | relative energy (kcal/mol) |
| --- | --- |
| -150 | 0.6 |
| -120 | 0.9 |
| -90 | 1.1 |
| -60 | 0.4 |
| -30 | 0.1 |
| 0 | 0.8 |
| 30 | 0.1 |
| 60 | 0.4 |
| 90 | 1.1 |
| 120 | 0.9 |
| 150 | 0.6 |
| 180 | 0.0 |

**CC(C)[C@@H]1COC(=O)[C@@H]1N**

| C1-C2-C4-C5 angle (degrees) | relative energy (kcal/mol) |
| --- | --- |
| -150 | 2.6 |
| -120 | 4.8 |
| -90 | 3.3 |
| -60 | 4.6 |
| -30 | 6.8 |
| 0 | 8.1 |
| 30 | 4.5 |
| 60 | 4.0 |
| 90 | 5.7 |
| 120 | 6.9 |
| 150 | 3.6 |
| 180 | 0.0 |